# Electron affinities of radicals (calculated, gas phase, 298.15 K, ±2 kJ/mol)

radical	anion	electron affinity (kJ/mol)
C=CCC([CH]C(C)=O)=NO	C=CCC([CH-]C(C)=O)=NO	195
[CH2]C(=O)CC(CC=C)=NO	C=CCC(CC([CH2-])=O)=NO	206
C=CCC(CC(C)=O)=N[O]	C=CCC(CC(C)=O)=N[O-]	200
[O]N=CC(F)(F)F	[O-]N=CC(F)(F)F	224
COC(C)CC[S]	COC(C)CC[S-]	203